Vibrations (calculated, gas phase, harmonic):

**Nc1cccc(C=O)n1, C6H6N2O**

Frequencies (harmonic, cm-1): 102, 190, 200, 245, 363, 382, 436, 480, 522, 563, 616, 659, 744, 798, 814, 902, 959, 1004, 1006, 1022, 1079, 1128, 1175, 1253, 1331, 1366, 1385, 1482, 1506, 1620, 1637, 1661, 1762, 2975, 3188, 3204, 3226, 3586, 3704
Zero-point energy: 3.117 eV
Entropy at 298.15 K (vibrations below 60 cm^-1 counted as 60): 358.7 J/(mol K)
Rotational constants (GHz): 3.611, 1.218, 0.911

**CO[C@@H]([C@@H](CCO)[C@H]1[C@H](S(C)(=O)=O)[C@@]1(O)B(O)O)[Si](C)(C)C, C12H27BO7SSi**

Frequencies (harmonic, cm-1): 11, 31, 37, 46, 59, 69, 82, 87, 101, 118, 126, 143, 151, 158, 164, 171, 184, 185, 204, 216, 225, 234, 237, 243, 246, 248, 261, 274, 282, 293, 303, 330, 354, 370, 392, 410, 442, 473, 478, 498, 524, 544, 569, 572, 589, 625, 665, 691, 693, 695, 706, 711, 732, 747, 772, 786, 814, 850, 866, 870, 875, 901, 933, 936, 972, 980, 991, 1000, 1015, 1020, 1058, 1072, 1084, 1087, 1114, 1118, 1148, 1152, 1160, 1184, 1199, 1226, 1230, 1253, 1259, 1276, 1286, 1290, 1297, 1306, 1330, 1338, 1350, 1357, 1377, 1390, 1400, 1437, 1452, 1453, 1458, 1460, 1461, 1463, 1470, 1472, 1475, 1476, 1482, 1486, 1494, 1508, 1522, 1528, 2986, 3015, 3018, 3022, 3028, 3029, 3046, 3053, 3059, 3071, 3080, 3099, 3105, 3106, 3115, 3122, 3126, 3127, 3130, 3131, 3165, 3171, 3195, 3642, 3791, 3854, 3857
Zero-point energy: 10.983 eV
Entropy at 298.15 K (vibrations below 60 cm^-1 counted as 60): 750.6 J/(mol K)
Rotational constants (GHz): 0.320, 0.188, 0.139

**C=Cc1cc2ccc(CC)cc2o1, C12H12O**

Frequencies (harmonic, cm-1): 27, 75, 98, 147, 175, 219, 249, 293, 309, 372, 399, 443, 471, 522, 573, 600, 657, 684, 733, 759, 765, 792, 809, 838, 848, 879, 931, 936, 963, 969, 996, 1007, 1041, 1080, 1091, 1144, 1154, 1166, 1233, 1270, 1300, 1315, 1320, 1353, 1364, 1380, 1412, 1439, 1470, 1496, 1503, 1513, 1528, 1589, 1632, 1670, 1689, 3036, 3043, 3084, 3116, 3119, 3164, 3172, 3186, 3194, 3197, 3257, 3260
Zero-point energy: 5.611 eV
Entropy at 298.15 K (vibrations below 60 cm^-1 counted as 60): 439.3 J/(mol K)
Rotational constants (GHz): 2.151, 0.430, 0.371